Computed conformers of FC(F)(F)O/C=C/C=C/C=C\Cc1ccccc1 (gas phase, atoms numbered as in the SMILES, hydrogens last, from a machine-learned potential, ±0.004 eV)

conformer	shape	energy above the lowest (eV)
1	F1-C2-O5-C6 -180°; C2-O5-C6-C7 -177°; C6-C7-C8-C9 -180°; C8-C9-C10-C11 179°; C10-C11-C12-C13 -110°	0.000
2	F1-C2-O5-C6 -60°; C2-O5-C6-C7 -172°; C6-C7-C8-C9 180°; C8-C9-C10-C11 179°; C10-C11-C12-C13 65°	0.049
3	F1-C2-O5-C6 -59°; C2-O5-C6-C7 177°; C6-C7-C8-C9 -180°; C8-C9-C10-C11 -179°; C10-C11-C12-C13 -82°	0.052
4	F1-C2-O5-C6 -61°; C2-O5-C6-C7 0°; C6-C7-C8-C9 180°; C8-C9-C10-C11 179°; C10-C11-C12-C13 -110°	0.054
5	F1-C2-O5-C6 61°; C2-O5-C6-C7 0°; C6-C7-C8-C9 180°; C8-C9-C10-C11 179°; C10-C11-C12-C13 -111°	0.054